## Reaction thermochemistry, calculated (isolated molecules, 298.15 K, machine-learned potential, ±3 kJ/mol)

reaction: type, reaction enthalpy (kJ/mol)
COC(O)c1cccc(C(=O)O)c1 → O=Cc1cccc(C(=O)O)c1 + CO (methanol): reverse of the addition of methanol to the carbonyl group, 36.1
N#CC(O)c1cccc(C(=O)O)c1 → O=Cc1cccc(C(=O)O)c1 + C#N (hydrogen cyanide): reverse of the addition of hydrogen cyanide to the carbonyl group, 33.7
O=C(O)c1cccc(CO)c1 → O=Cc1cccc(C(=O)O)c1 + [H][H] (hydrogen): reverse of the hydrogenation of the C=O bond, 60.0
O=Cc1cc(C(=O)O)ccc1Cl + Cl (hydrogen chloride) → O=Cc1cccc(C(=O)O)c1 + ClCl (chlorine): reverse of the chlorination of the aromatic ring, 112.4
CCC1OC(=O)C(F)C1Cl + Cl (hydrogen chloride) → CCC1CC(F)C(=O)O1 + ClCl (chlorine): reverse of the chlorination of a saturated carbon, 112.6
CCC1(Cl)CC(F)C(=O)O1 + Cl (hydrogen chloride) → CCC1CC(F)C(=O)O1 + ClCl (chlorine): reverse of the chlorination of a saturated carbon, 133.5
CC (ethane) + CC1CC(F)C(=O)O1 → CCC1CC(F)C(=O)O1 + C (methane): reverse of the exchange of groups with methane, -11.9
CC12CSCCC1CCS2 + NC=O (formamide) → NC(=O)C12CSCCC1CCS2 + C (methane): reverse of the exchange of groups with methane, -34.2
NC(=O)C12CS(=O)CCC1CCS2 + O (water) → NC(=O)C12CSCCC1CCS2 + OO (hydrogen peroxide): reverse of the oxidation of the sulfur atom with hydrogen peroxide, 206.6
NC(=O)C12SCCC1CCSC2Cl + Cl (hydrogen chloride) → NC(=O)C12CSCCC1CCS2 + ClCl (chlorine): reverse of the chlorination of a saturated carbon, 114.7
NC(=O)C12CSCCC1CCS2=O + O (water) → NC(=O)C12CSCCC1CCS2 + OO (hydrogen peroxide): reverse of the oxidation of the sulfur atom with hydrogen peroxide, 215.2